# Geometry and vibrations of CC(C)(C)/C=C/c1cccc([C@@H]2CO2)c1, C14H18O, calculated (gas phase, Å, at the energy minimum)

Harmonic vibrations (cm^-1): 22, 53, 68, 71, 108, 145, 168, 235, 236, 253, 281, 296, 310, 339, 346, 364, 403, 426, 467, 487, 491, 586, 611, 625, 710, 738, 786, 800, 860, 864, 883, 918, 926, 946, 950, 962, 963, 967, 991, 999, 1015, 1030, 1050, 1058, 1102, 1109, 1152, 1174, 1183, 1188, 1221, 1244, 1255, 1281, 1290, 1315, 1340, 1347, 1350, 1397, 1401, 1426, 1430, 1480, 1486, 1491, 1494, 1510, 1510, 1516, 1526, 1532, 1633, 1656, 1703, 3024, 3025, 3030, 3099, 3102, 3105, 3106, 3107, 3110, 3112, 3124, 3136, 3160, 3172, 3178, 3190, 3200, 3204
Zero-point energy: 746 kJ/mol
Entropy at 298.15 K (vibrations below 60 cm^-1 counted as 60): 512.1 J/(mol K)
Rotational constants (GHz): 0.969, 0.296, 0.243

33
CC(C)(C)/C=C/c1cccc([C@@H]2CO2)c1 C14H18O
C 0.2006 -3.4625 -0.7592
C -1.0048 -2.5172 -0.7861
C -1.5683 -2.4550 -2.2000
C -2.0777 -3.0550 0.1667
C -0.5621 -1.1711 -0.2778
C -0.6554 -0.0022 -0.9203
C -0.2345 1.2989 -0.3807
C -0.7724 2.4676 -0.9284
C -0.4331 3.7147 -0.4193
C 0.4608 3.8145 0.6393
C 1.0300 2.6607 1.1769
C 2.0316 2.7761 2.2667
C 3.3294 2.0977 2.1856
O 2.2946 1.6000 3.0334
C 0.6807 1.4151 0.6684
H 0.6204 -3.5263 0.2456
H 0.9827 -3.1148 -1.4340
H -0.0986 -4.4661 -1.0654
H -0.8259 -2.0826 -2.9067
H -1.8680 -3.4531 -2.5209
H -2.4456 -1.8093 -2.2496
H -2.9501 -2.4016 0.1733
H -1.6941 -3.1194 1.1858
H -2.3945 -4.0531 -0.1403
H -0.1503 -1.1849 0.7284
H -1.1018 0.0292 -1.9077
H -1.4756 2.3918 -1.7478
H -0.8703 4.6075 -0.8437
H 0.7234 4.7836 1.0434
H 1.9768 3.6840 2.8575
H 4.1870 2.5098 2.7017
H 3.5336 1.4901 1.3121
H 1.1312 0.5329 1.1031